Bond lengths and angles (calculated, isolated molecules, atoms numbered as in the SMILES, hydrogens last):

C#C[C@@H]1CCC=C[C@H]1CN

bond: length (Å)
- C1#C2: 1.206
- C2-C3: 1.462
- C3-C4: 1.531
- C4-C5: 1.522
- C5-C6: 1.500
- C6=C7: 1.334
- C7-C8: 1.504
- C8-C9: 1.529
- C9-N10: 1.461
- C8-C3: 1.537
- C1-H11: 1.061
- C3-H12: 1.093
- C4-H13: 1.090
- C4-H14: 1.093
- C5-H15: 1.091
- C5-H16: 1.094
- C6-H17: 1.083
- C7-H18: 1.086
- C8-H19: 1.096
- C9-H20: 1.090
- C9-H21: 1.097
- N10-H22: 1.010
- N10-H23: 1.012

angle: value (degrees)
- C1-C2-C3: 178.5
- C2-C3-C4: 111.3
- C2-C3-C8: 110.7
- C4-C3-C8: 110.7
- C3-C4-C5: 110.3
- C4-C5-C6: 111.3
- C5-C6-C7: 122.9
- C6-C7-C8: 124.5
- C7-C8-C9: 110.3
- C7-C8-C3: 111.1
- C9-C8-C3: 111.6
- C8-C9-N10: 110.7

C#C[C@@H]1CCC=C[C@H]1Oc1ccccc1

bond: length (Å)
- C1#C2: 1.206
- C2-C3: 1.463
- C3-C4: 1.531
- C4-C5: 1.521
- C5-C6: 1.498
- C6=C7: 1.333
- C7-C8: 1.497
- C8-O9: 1.428
- O9-C10: 1.365
- C10:C11: 1.396
- C11:C12: 1.384
- C12:C13: 1.394
- C13:C14: 1.386
- C14:C15: 1.395
- C8-C3: 1.540
- C15:C10: 1.393
- C1-H16: 1.061
- C3-H17: 1.091
- C4-H18: 1.089
- C4-H19: 1.091
- C5-H20: 1.094
- C5-H21: 1.091
- C6-H22: 1.083
- C7-H23: 1.082
- C8-H24: 1.093
- C11-H25: 1.080
- C12-H26: 1.081
- C13-H27: 1.080
- C14-H28: 1.081
- C15-H29: 1.079

angle: value (degrees)
- C1-C2-C3: 179.1
- C2-C3-C4: 112.0
- C2-C3-C8: 110.1
- C4-C3-C8: 110.1
- C3-C4-C5: 110.9
- C4-C5-C6: 111.1
- C5-C6-C7: 123.4
- C6-C7-C8: 123.6
- C7-C8-O9: 106.8
- C7-C8-C3: 112.7
- O9-C8-C3: 110.3
- C8-O9-C10: 118.1
- O9-C10-C11: 115.1
- O9-C10-C15: 125.0

C#C[C@@H]1CCC=C[C@H]1SC

bond: length (Å)
- C1#C2: 1.206
- C2-C3: 1.465
- C3-C4: 1.532
- C4-C5: 1.522
- C5-C6: 1.498
- C6=C7: 1.335
- C7-C8: 1.499
- C8-S9: 1.820
- S9-C10: 1.802
- C8-C3: 1.541
- C1-H11: 1.061
- C3-H12: 1.091
- C4-H13: 1.089
- C4-H14: 1.091
- C5-H15: 1.094
- C5-H16: 1.091
- C6-H17: 1.083
- C7-H18: 1.082
- C8-H19: 1.092
- C10-H20: 1.087
- C10-H21: 1.088
- C10-H22: 1.088

angle: value (degrees)
- C1-C2-C3: 179.1
- C2-C3-C4: 111.3
- C2-C3-C8: 110.0
- C4-C3-C8: 110.0
- C3-C4-C5: 111.0
- C4-C5-C6: 111.5
- C5-C6-C7: 123.6
- C6-C7-C8: 123.5
- C7-C8-S9: 107.8
- C7-C8-C3: 112.1
- S9-C8-C3: 112.3
- C8-S9-C10: 99.6

C#C[C@@H]1CCC=C[C@@H]1[Si](C)(C)C

bond: length (Å)
- C1#C2: 1.207
- C2-C3: 1.467
- C3-C4: 1.536
- C4-C5: 1.523
- C5-C6: 1.500
- C6=C7: 1.336
- C7-C8: 1.504
- C8-Si9: 1.899
- Si9-C10: 1.866
- Si9-C11: 1.868
- Si9-C12: 1.872
- C8-C3: 1.544
- C1-H13: 1.062
- C3-H14: 1.093
- C4-H15: 1.092
- C4-H16: 1.090
- C5-H17: 1.091
- C5-H18: 1.094
- C6-H19: 1.083
- C7-H20: 1.085
- C8-H21: 1.100
- C10-H22: 1.091
- C10-H23: 1.088
- C10-H24: 1.092
- C11-H25: 1.091
- C11-H26: 1.091
- C11-H27: 1.091
- C12-H28: 1.091
- C12-H29: 1.091
- C12-H30: 1.091

angle: value (degrees)
- C1-C2-C3: 178.2
- C2-C3-C4: 109.7
- C2-C3-C8: 113.0
- C4-C3-C8: 109.9
- C3-C4-C5: 110.8
- C4-C5-C6: 111.2
- C5-C6-C7: 123.2
- C6-C7-C8: 124.2
- C7-C8-Si9: 111.6
- C7-C8-C3: 111.6
- Si9-C8-C3: 115.7
- C8-Si9-C10: 112.4
- C8-Si9-C11: 108.9
- C8-Si9-C12: 106.3

C#C[C@@H]1CCC=C[C@@H]1c1ccc(OC)cc1

bond: length (Å)
- C1#C2: 1.206
- C2-C3: 1.461
- C3-C4: 1.530
- C4-C5: 1.523
- C5-C6: 1.501
- C6=C7: 1.335
- C7-C8: 1.504
- C8-C9: 1.515
- C9:C10: 1.400
- C10:C11: 1.382
- C11:C12: 1.396
- C12-O13: 1.361
- O13-C14: 1.413
- C12:C15: 1.390
- C15:C16: 1.396
- C8-C3: 1.551
- C16:C9: 1.389
- C1-H17: 1.061
- C3-H18: 1.095
- C4-H19: 1.091
- C4-H20: 1.089
- C5-H21: 1.095
- C5-H22: 1.092
- C6-H23: 1.084
- C7-H24: 1.083
- C8-H25: 1.093
- C10-H26: 1.082
- C11-H27: 1.081
- C14-H28: 1.091
- C14-H29: 1.085
- C14-H30: 1.092
- C15-H31: 1.079
- C16-H32: 1.082

angle: value (degrees)
- C1-C2-C3: 178.9
- C2-C3-C4: 111.7
- C2-C3-C8: 112.5
- C4-C3-C8: 110.5
- C3-C4-C5: 109.9
- C4-C5-C6: 112.0
- C5-C6-C7: 123.7
- C6-C7-C8: 124.1
- C7-C8-C9: 112.1
- C7-C8-C3: 109.3
- C9-C8-C3: 113.6
- C8-C9-C10: 119.9
- C8-C9-C16: 122.3
- C10-C9-C16: 117.8

C#C[C@@H]1CCC=C[C@H]1c1ccc(OC)cc1

bond: length (Å)
- C1#C2: 1.206
- C2-C3: 1.462
- C3-C4: 1.531
- C4-C5: 1.522
- C5-C6: 1.500
- C6=C7: 1.334
- C7-C8: 1.507
- C8-C9: 1.510
- C9:C10: 1.399
- C10:C11: 1.383
- C11:C12: 1.396
- C12-O13: 1.361
- O13-C14: 1.413
- C12:C15: 1.390
- C15:C16: 1.396
- C8-C3: 1.544
- C16:C9: 1.387
- C1-H17: 1.061
- C3-H18: 1.095
- C4-H19: 1.089
- C4-H20: 1.092
- C5-H21: 1.095
- C5-H22: 1.091
- C6-H23: 1.083
- C7-H24: 1.084
- C8-H25: 1.095
- C10-H26: 1.083
- C11-H27: 1.081
- C14-H28: 1.085
- C14-H29: 1.092
- C14-H30: 1.091
- C15-H31: 1.079
- C16-H32: 1.082

angle: value (degrees)
- C1-C2-C3: 178.1
- C2-C3-C4: 111.2
- C2-C3-C8: 110.9
- C4-C3-C8: 110.5
- C3-C4-C5: 110.4
- C4-C5-C6: 111.4
- C5-C6-C7: 123.3
- C6-C7-C8: 124.4
- C7-C8-C9: 111.6
- C7-C8-C3: 110.4
- C9-C8-C3: 111.1
- C8-C9-C10: 120.8
- C8-C9-C16: 121.2
- C10-C9-C16: 118.0